## Bonds broken and formed (computed, gas phase, 298.15 K, bond dissociation enthalpies in kcal/mol, from a machine-learned potential, ±0.5 kcal/mol)

C#CCC1COC1=O + O -> C#CO + CC1COC1=O; broken C-C in C#CCC1COC1=O 124.3, O-H in O 118.6; formed C-O in C#CO 122.4, C-H in CC1COC1=O 101.6; ΔH 242.9 - 224.0 = 18.9 kcal/mol